# Proton affinities (computed, gas phase, 298.15 K, machine-learned potential, ±0.02 eV)

## COC#Cc1ccsc1

ion formed	atom	proton affinity (eV)
C[OH+]C#Cc1ccsc1	O	7.407

## COC(=O)C1(CN)CC1

ion formed	atom	proton affinity (eV)
COC(=O)C1(C[NH3+])CC1	N	9.899